Conformers (computed, isolated molecules, atoms numbered as in the SMILES, hydrogens last, ±0.1 kcal/mol):

CC(=O)Nc1[nH]c(/N=N/c2ccccc2)nc1F:

conformer	shape	ΔE (kcal/mol)
1	C1-C2-N4-C5 178°; C2-N4-C5-N6 1°; N6-C7-N8-N9 1°; N8-N9-C10-C11 -177°; hydrogen bond N6-H···O3 2.12 Å	0.00
2	C1-C2-N4-C5 178°; C2-N4-C5-N6 1°; N6-C7-N8-N9 180°; N8-N9-C10-C11 -179°; hydrogen bond N6-H···O3 2.09 Å	2.78
3	C1-C2-N4-C5 177°; C2-N4-C5-N6 -1°; N6-C7-N8-N9 -179°; N8-N9-C10-C11 5°; hydrogen bond N6-H···O3 2.09 Å	2.84

CC(=O)Nc1[nH]cc2nc(NC(=O)Nc3nnon3)ccc12:

conformer	shape	ΔE (kcal/mol)
1	C1-C2-N4-C5 179°; C2-N4-C5-N6 1°; N9-C10-N11-C12 -1°; C10-N11-C12-O13 -179°; N11-C12-N14-C15 -180°; hydrogen bond N6-H···O3 1.99 Å; hydrogen bond N14-H···N9 1.82 Å	0.00
2	C1-C2-N4-C5 179°; C2-N4-C5-N6 1°; N9-C10-N11-C12 0°; C10-N11-C12-O13 -175°; N11-C12-N14-C15 -179°; hydrogen bond N6-H···O3 1.99 Å; hydrogen bond N14-H···N9 1.83 Å	1.29
3	C1-C2-N4-C5 179°; C2-N4-C5-N6 0°; N9-C10-N11-C12 -178°; C10-N11-C12-O13 0°; N11-C12-N14-C15 0°; hydrogen bond N6-H···O3 1.99 Å; hydrogen bond N11-H···N19 2.01 Å	1.61
4	C1-C2-N4-C5 -179°; C2-N4-C5-N6 -1°; N9-C10-N11-C12 -175°; C10-N11-C12-O13 0°; N11-C12-N14-C15 179°; hydrogen bond N6-H···O3 1.99 Å	6.20
5	C1-C2-N4-C5 178°; C2-N4-C5-N6 1°; N9-C10-N11-C12 2°; C10-N11-C12-O13 -1°; N11-C12-N14-C15 -1°; hydrogen bond N6-H···O3 2.00 Å; hydrogen bond N11-H···N19 1.96 Å	7.63

CC(=O)Nc1[nH]ccc1C#C[C@@]12CCOC[C@@H]1NCO2:

conformer	shape	ΔE (kcal/mol)
1	C1-C2-N4-C5 -178°; C2-N4-C5-N6 1°; C11 on C12 axial; O20 on C12 equatorial; N18 on C17 axial; hydrogen bond N6-H···O3 2.05 Å	0.00
2	C1-C2-N4-C5 179°; C2-N4-C5-N6 -1°; C11 on C12 axial; O20 on C12 equatorial; N18 on C17 axial; hydrogen bond N6-H···O3 2.04 Å	0.33
3	C1-C2-N4-C5 -179°; C2-N4-C5-N6 0°; hydrogen bond N6-H···O3 2.05 Å	2.17
4	C1-C2-N4-C5 180°; C2-N4-C5-N6 0°; hydrogen bond N6-H···O3 2.04 Å	2.27
5	C1-C2-N4-C5 179°; C2-N4-C5-N6 1°; hydrogen bond N6-H···O3 2.04 Å	3.51

CC(=O)Nc1[nH]ccc1C[C@@H]1C[C@@H]2NC[C@@H]3SCC[C@@]23S[C@@H]1N:

conformer	shape	ΔE (kcal/mol)
1	C1-C2-N4-C5 -177°; C2-N4-C5-N6 8°; C8-C9-C10-C11 84°; C9-C10-C11-C12 -171°; S21-C22-N23-H46 -63°; hydrogen bond N4-H···N23 2.02 Å; hydrogen bond N6-H···O3 2.04 Å	0.00
2	C1-C2-N4-C5 179°; C2-N4-C5-N6 -8°; C8-C9-C10-C11 -169°; C9-C10-C11-C12 -169°; S21-C22-N23-H46 70°; hydrogen bond N6-H···O3 1.96 Å; hydrogen bond N23-H···N14 2.14 Å	2.43
3	C1-C2-N4-C5 176°; C2-N4-C5-N6 -11°; C8-C9-C10-C11 -83°; C9-C10-C11-C12 38°; S21-C22-N23-H46 -64°; hydrogen bond N4-H···N23 2.04 Å; hydrogen bond N6-H···O3 2.04 Å	3.26
4	C1-C2-N4-C5 -180°; C2-N4-C5-N6 0°; C8-C9-C10-C11 -104°; C9-C10-C11-C12 -178°; S21-C22-N23-H46 48°; hydrogen bond N6-H···O3 2.03 Å; hydrogen bond N14-H···N23 2.23 Å	4.14
5	C1-C2-N4-C5 179°; C2-N4-C5-N6 -2°; C8-C9-C10-C11 91°; C9-C10-C11-C12 -74°; S21-C22-N23-H46 52°; C10 on C11 axial; N14 on C13 axial; C19 on C20 axial; C16 on C20 equatorial; N23 on C22 equatorial; hydrogen bond N6-H···O3 2.05 Å	4.33

CC(=O)Nc1[nH]ccc1C[C@@H]1C[C@@H]2NC[C@H]3SCC[C@@]23S[C@@H]1N:

conformer	shape	ΔE (kcal/mol)
1	C1-C2-N4-C5 -178°; C2-N4-C5-N6 9°; C8-C9-C10-C11 87°; C9-C10-C11-C12 -161°; S21-C22-N23-H46 -72°; hydrogen bond N4-H···N23 1.93 Å; hydrogen bond N6-H···O3 2.03 Å; hydrogen bond N23-H···N14 2.01 Å	0.00
2	C1-C2-N4-C5 -180°; C2-N4-C5-N6 10°; C8-C9-C10-C11 85°; C9-C10-C11-C12 -170°; S21-C22-N23-H46 53°; hydrogen bond N4-H···N23 2.01 Å; hydrogen bond N6-H···O3 2.04 Å	1.93
3	C1-C2-N4-C5 177°; C2-N4-C5-N6 3°; C8-C9-C10-C11 -114°; C9-C10-C11-C12 172°; S21-C22-N23-H46 160°; C10 on C11 equatorial; N14 on C13 equatorial; C19 on C20 equatorial; C16 on C20 axial; N23 on C22 axial; hydrogen bond N6-H···O3 2.03 Å	5.31
4	C1-C2-N4-C5 -178°; C2-N4-C5-N6 5°; C8-C9-C10-C11 80°; C9-C10-C11-C12 175°; S21-C22-N23-H46 -72°; hydrogen bond N6-H···O3 2.03 Å	6.06
5	C1-C2-N4-C5 -180°; C2-N4-C5-N6 -2°; C8-C9-C10-C11 118°; C9-C10-C11-C12 -121°; S21-C22-N23-H46 -56°; hydrogen bond N4-H···N23 1.96 Å; hydrogen bond N6-H···O3 2.00 Å	6.23

CC(=O)Nc1[nH]ccc1[Si](C)(C)CNO:

conformer	shape	ΔE (kcal/mol)
1	C1-C2-N4-C5 -179°; C2-N4-C5-N6 5°; C8-C9-Si10-C11 -126°; C9-Si10-C13-N14 46°; Si10-C13-N14-O15 53°; hydrogen bond N4-H···O15 1.94 Å; hydrogen bond N6-H···O3 1.99 Å	0.00
2	C1-C2-N4-C5 177°; C2-N4-C5-N6 -3°; C8-C9-Si10-C11 4°; C9-Si10-C13-N14 -46°; Si10-C13-N14-O15 -53°; hydrogen bond N4-H···O15 1.93 Å; hydrogen bond N6-H···O3 1.99 Å	0.32
3	C1-C2-N4-C5 178°; C2-N4-C5-N6 -6°; C8-C9-Si10-C11 2°; C9-Si10-C13-N14 -97°; Si10-C13-N14-O15 56°; hydrogen bond N4-H···O15 1.92 Å; hydrogen bond N6-H···O3 2.00 Å	1.33
4	C1-C2-N4-C5 -179°; C2-N4-C5-N6 0°; C8-C9-Si10-C11 178°; C9-Si10-C13-N14 -173°; Si10-C13-N14-O15 176°; hydrogen bond N6-H···O3 1.99 Å	3.50
5	C1-C2-N4-C5 -179°; C2-N4-C5-N6 -1°; C8-C9-Si10-C11 -172°; C9-Si10-C13-N14 178°; Si10-C13-N14-O15 -176°; hydrogen bond N6-H···O3 2.00 Å	3.91